Geometry and vibrations, calculated (isolated molecules, Å, at the energy minimum)

C#CCSCCC, C6H10S

Harmonic vibrations (cm^-1): 37, 74, 134, 156, 232, 245, 277, 326, 378, 472, 645, 650, 716, 733, 766, 842, 895, 923, 963, 1060, 1089, 1119, 1205, 1253, 1265, 1283, 1331, 1376, 1416, 1466, 1471, 1498, 1508, 1514, 2173, 3036, 3039, 3048, 3065, 3077, 3100, 3113, 3115, 3118, 3463
Zero-point energy: 375 kJ/mol
Entropy at 298.15 K (vibrations below 60 cm^-1 counted as 60): 391.9 J/(mol K)
Rotational constants (GHz): 2.732, 1.411, 1.058

17
C#CCSCCC C6H10S
H 2.7860 -1.2525 -1.0784
H 1.2496 -0.0502 0.4727
H 1.7206 -0.8869 -2.4334
H -0.0036 1.2298 1.9263
H -0.8789 -0.4485 -0.7976
C 1.7518 -1.0574 -1.3571
C -0.2475 0.4195 -0.9933
H -2.7362 -1.9897 1.9196
H -0.3159 0.6423 -2.0593
H 1.1716 -1.9554 -1.1447
C -2.2429 -1.0559 1.8127
C -1.6993 0.0147 1.7064
S -0.9895 1.8557 -0.1913
C 1.1941 0.1411 -0.6006
H -1.5380 2.0747 2.0803
H 1.7956 1.0296 -0.7967
C -1.0175 1.2891 1.5345

C#CCSCCC#N, C6H7NS

Harmonic vibrations (cm^-1): 34, 62, 120, 150, 167, 250, 322, 333, 371, 471, 493, 655, 661, 719, 744, 789, 882, 944, 964, 1010, 1047, 1189, 1206, 1254, 1277, 1321, 1360, 1467, 1474, 1482, 2175, 2297, 3063, 3065, 3075, 3112, 3114, 3134, 3460
Zero-point energy: 297 kJ/mol
Entropy at 298.15 K (vibrations below 60 cm^-1 counted as 60): 401.6 J/(mol K)
Rotational constants (GHz): 2.501, 1.006, 0.788

15
C#CCSCCC#N C6H7NS
C -0.5168 -0.3867 -1.9649
H 0.8803 1.8259 1.1037
N -1.4819 0.5329 3.3936
C 0.2434 -0.1898 1.5601
C 0.4821 0.9583 0.5801
H 1.1778 -0.4819 2.0369
H -2.6506 0.1915 -2.4662
C -0.7192 0.1960 2.5926
C -1.6526 -0.0762 -2.2210
S 1.7054 0.5724 -0.6814
H -0.4504 1.2505 0.0999
H -0.1523 -1.0609 1.0384
C 0.8415 -0.7466 -1.5898
H 0.8411 -1.6666 -1.0071
H 1.4521 -0.9189 -2.4748

C#CCSCCF, C5H7FS

Harmonic vibrations (cm^-1): 41, 91, 149, 167, 257, 298, 327, 464, 474, 644, 655, 680, 737, 821, 902, 960, 982, 1045, 1104, 1209, 1235, 1266, 1278, 1333, 1425, 1450, 1466, 1512, 2174, 3051, 3058, 3076, 3108, 3121, 3134, 3463
Zero-point energy: 282 kJ/mol
Entropy at 298.15 K (vibrations below 60 cm^-1 counted as 60): 376.8 J/(mol K)
Rotational constants (GHz): 2.812, 1.565, 1.262

14
C#CCSCCF C5H7FS
C -0.4679 0.6592 -1.0302
C 1.4446 -0.3731 0.7212
S 1.3201 0.6065 -0.8067
H -0.5627 -0.8778 -2.5397
H -2.1330 -0.4597 -1.8025
F -0.9326 -1.6518 -0.7264
C 0.7234 0.2218 1.8364
C -1.0666 -0.5939 -1.6173
H -0.6513 1.4873 -1.7159
H 1.0921 -1.3843 0.5371
C 0.0973 0.7192 2.7383
H 2.5114 -0.4106 0.9369
H -0.4375 1.1537 3.5458
H -0.9375 0.9035 -0.0770

C#CCSCCO, C5H8OS

Harmonic vibrations (cm^-1): 34, 81, 150, 187, 233, 323, 329, 433, 467, 496, 651, 655, 672, 736, 830, 890, 953, 964, 1054, 1108, 1194, 1211, 1228, 1268, 1318, 1376, 1432, 1455, 1467, 1524, 2175, 3008, 3059, 3066, 3094, 3115, 3121, 3462, 3764
Zero-point energy: 315 kJ/mol
Entropy at 298.15 K (vibrations below 60 cm^-1 counted as 60): 380.2 J/(mol K)
Rotational constants (GHz): 3.650, 1.309, 1.146

15
C#CCSCCO C5H8OS
H -1.1651 0.9504 -2.1613
H 1.9524 -0.8144 1.7135
H 1.2484 1.9470 -1.1633
C 1.1538 -0.7148 0.9800
H 1.5854 -0.8879 -0.0046
S 0.5943 1.0095 1.1246
O 0.5968 1.8821 -1.8701
H -1.4681 0.2106 0.2094
C -0.8034 -2.4574 1.4361
C -0.3060 0.8638 -1.4973
C 0.0962 -1.6788 1.2438
H -1.5843 -3.1526 1.6205
H -1.2621 1.9661 0.0826
C -0.7707 1.0040 -0.0592
H 0.1323 -0.1274 -1.6547

C#CCSCCOC, C6H10OS

Harmonic vibrations (cm^-1): 34, 83, 90, 130, 169, 231, 235, 300, 324, 332, 470, 511, 640, 651, 685, 739, 805, 894, 959, 988, 1029, 1078, 1172, 1186, 1202, 1220, 1252, 1265, 1287, 1329, 1424, 1453, 1460, 1482, 1500, 1509, 1524, 2173, 2970, 2997, 3017, 3054, 3059, 3075, 3115, 3136, 3141, 3465
Zero-point energy: 388 kJ/mol
Entropy at 298.15 K (vibrations below 60 cm^-1 counted as 60): 413.0 J/(mol K)
Rotational constants (GHz): 2.288, 1.072, 0.893

18
C#CCSCCOC C6H10OS
H 2.2736 0.6227 0.3764
H 2.0411 -0.7068 -0.7795
C -2.4366 0.9028 -0.3280
C -2.8832 1.9097 0.1618
H -2.6002 -0.8360 -1.4941
C 1.4766 -1.5441 1.5778
H -1.4872 -0.9555 -0.1213
H -3.2896 2.7913 0.5906
C -1.8564 -0.3005 -0.9056
S -0.5071 0.0532 -2.0710
H 2.2708 -1.0153 2.1133
H 1.9304 -2.3217 0.9563
O 0.7136 -0.6544 0.7956
H 0.0913 1.6182 -0.3705
H 0.8060 -2.0042 2.2975
H 1.2867 1.5017 -1.6606
C 1.5187 0.0191 -0.1457
C 0.6513 0.9198 -0.9931

C#CCSCCl, C4H5ClS

Harmonic vibrations (cm^-1): 48, 121, 158, 251, 320, 325, 471, 649, 660, 686, 722, 773, 833, 917, 967, 1176, 1216, 1255, 1279, 1450, 1462, 2176, 3067, 3096, 3121, 3172, 3463
Zero-point energy: 202 kJ/mol
Entropy at 298.15 K (vibrations below 60 cm^-1 counted as 60): 359.8 J/(mol K)
Rotational constants (GHz): 3.264, 1.517, 1.214

11
C#CCSCCl C4H5ClS
C -0.4497 2.0781 -0.9417
C 0.3329 1.3059 -0.4480
Cl -0.9812 -1.4394 1.9835
H 1.1776 0.3943 1.2465
C -0.7910 -1.4909 0.2038
S 0.8950 -1.3673 -0.3527
C 1.2349 0.3401 0.1602
H -1.3855 -0.6756 -0.1973
H -1.1730 -2.4465 -0.1388
H -1.1245 2.7718 -1.3779
H 2.2646 0.5294 -0.1376